Computed bond dissociation enthalpies (isolated molecules, 298.15 K, machine-learned potential, ±0.02 eV):

**O=C(O)C1(F)CO1**

bond	radicals formed	bond dissociation enthalpy (eV)
C-F	O=C(O)[C]1CO1 + [F]	5.029
O-H	[O]C(=O)C1(F)CO1 + [H]	4.820
C-O	O=[C]C1(F)CO1 + [OH]	4.737
C-H	O=C(O)C1(F)[CH]O1 + [H]	4.589
C-C	O=[C]O + F[C]1CO1	4.071

**CC(=O)C(O)c1ccc([N+](=O)[O-])cc1**

bond	radicals formed	bond dissociation enthalpy (eV)
C-H	CC(=O)C(O)c1c[c]c([N+](=O)[O-])cc1 + [H]	5.015
C-H	CC(=O)C(O)c1[c]cc([N+](=O)[O-])cc1 + [H]	4.907
O-H	CC(=O)C([O])c1ccc([N+](=O)[O-])cc1 + [H]	4.638
C-H	[CH2]C(=O)C(O)c1ccc([N+](=O)[O-])cc1 + [H]	4.185
C-C	[CH3] + O=[C]C(O)c1ccc([N+](=O)[O-])cc1	3.836
C-C	CC(=O)[CH]O + O=[N+]([O-])c1cc[c]cc1	3.678
C-O	CC(=O)[CH]c1ccc([N+](=O)[O-])cc1 + [OH]	3.512
C-H	CC(=O)[C](O)c1ccc([N+](=O)[O-])cc1 + [H]	3.268
C-N	CC(=O)C(O)c1cc[c]cc1 + O=[N+][O-]	3.184
C-C	C[C]=O + O=[N+]([O-])c1ccc([CH]O)cc1	2.935

**CS(=O)(=O)C(C=O)C=CC1CO1**

bond	radicals formed	bond dissociation enthalpy (eV)
C-H	CS(=O)(=O)C(C=O)C=[C]C1CO1 + [H]	4.777
C-H	CS(=O)(=O)C([C]=CC1CO1)C=O + [H]	4.768
C-C	[CH]=CC(C=O)S(C)(=O)=O + [CH]1CO1	4.726
C-H	[CH2]S(=O)(=O)C(C=O)C=CC1CO1 + [H]	4.566
C-H	CS(=O)(=O)C(C=O)C=CC1[CH]O1 + [H]	4.513
C-C	CS(=O)(=O)[CH]C=O + [CH]=CC1CO1	4.297
C-H	CS(=O)(=O)C(C=O)C=C[C]1CO1 + [H]	3.975
C-H	CS(=O)(=O)C([C]=O)C=CC1CO1 + [H]	3.974
C-H	CS(=O)(=O)[C](C=O)C=CC1CO1 + [H]	3.536
C-S	[CH3] + O=CC(C=CC1CO1)[S](=O)=O	3.159
C-C	CS(=O)(=O)[CH]C=CC1CO1 + [CH]=O	2.913
C-S	C[S](=O)=O + O=C[CH]C=CC1CO1	2.078

**CC(C)(C)c1cccs1**

bond	radicals formed	bond dissociation enthalpy (eV)
C-H	CC(C)(C)c1cc[c]s1 + [H]	5.091
C-H	CC(C)(C)c1c[c]cs1 + [H]	4.994
C-H	CC(C)(C)c1[c]ccs1 + [H]	4.974
C-C	C[C](C)C + [c]1cccs1	4.550
C-H	[CH2]C(C)(C)c1cccs1 + [H]	4.449
C-C	[CH3] + C[C](C)c1cccs1	3.172

**Cc1ccc(-c2cc(C(C)C)n[nH]2)cc1**

bond	radicals formed	bond dissociation enthalpy (eV)
C-C	Cc1cc[c]cc1 + CC(C)c1c[c][nH]n1	5.453
C-H	Cc1ccc(-c2[c]c(C(C)C)n[nH]2)cc1 + [H]	5.195
C-H	Cc1[c]cc(-c2cc(C(C)C)n[nH]2)cc1 + [H]	4.882
C-H	Cc1c[c]c(-c2cc(C(C)C)n[nH]2)cc1 + [H]	4.847
C-C	Cc1ccc(-c2c[c]n[nH]2)cc1 + C[CH]C	4.640
C-C	[CH3] + CC(C)c1cc(-c2cc[c]cc2)[nH]n1	4.495
C-H	[CH2]C(C)c1cc(-c2ccc(C)cc2)[nH]n1 + [H]	4.416
N-H	Cc1ccc(C2=CC(C(C)C)=N[N]2)cc1 + [H]	4.229
C-H	[CH2]c1ccc(-c2cc(C(C)C)n[nH]2)cc1 + [H]	3.838
C-H	C[C](C)c1cc(-c2ccc(C)cc2)[nH]n1 + [H]	3.783
C-C	C[CH]c1cc(-c2ccc(C)cc2)[nH]n1 + [CH3]	3.409

**C=CN1CC([N+](=O)[O-])CC1=O**

bond	radicals formed	bond dissociation enthalpy (eV)
C-H	[CH]=CN1CC([N+](=O)[O-])CC1=O + [H]	4.892
C-H	C=[C]N1CC([N+](=O)[O-])CC1=O + [H]	4.853
C-N	[CH]=C + O=C1CC([N+](=O)[O-])C[N]1	4.781
C-H	C=CN1CC([N+](=O)[O-])[CH]C1=O + [H]	4.156
C-H	C=CN1C[C]([N+](=O)[O-])CC1=O + [H]	4.053
C-H	C=CN1[CH]C([N+](=O)[O-])CC1=O + [H]	3.981
C-N	C=CN1C[CH]CC1=O + O=[N+][O-]	2.489